Computed interaction energies (gas phase, molecules kept rigid in the shapes that they have in contact, zero with the same shapes far apart, from a machine-learned potential, ±0.4 kJ/mol):

COCSSC and c1ccoc1, S···O:

distance (Å)	interaction energy (kJ/mol)
3.20	-8.3
3.40	-14.3
3.60	-15.7
3.80	-14.8
4.00	-13.0
4.30	-10.0
4.60	-7.4
5.10	-4.4
5.60	-2.6
6.60	-1.0
7.60	-0.4
9.60	-0.1

CO[C@@H](O)S and C=O, H···O:

distance (Å)	interaction energy (kJ/mol)
1.46	-9.1
1.66	-30.4
1.86	-35.0
2.06	-32.7
2.26	-28.0
2.56	-20.8
2.86	-15.0
3.36	-8.7
3.86	-5.1
4.86	-2.1
5.86	-0.9
7.86	-0.3

ClCC[C@@H]1CO1 and CF, O···C:

distance (Å)	interaction energy (kJ/mol)
2.91	-5.2
3.11	-13.7
3.31	-15.5
3.51	-14.5
3.71	-12.6
4.01	-9.6
4.31	-7.2
4.81	-4.5
5.31	-2.9
6.31	-1.4
7.31	-0.8
9.31	-0.3

C=C/C=N/F and C#N, N···H:

distance (Å)	interaction energy (kJ/mol)
1.82	-9.2
2.02	-17.8
2.22	-19.8
2.42	-18.7
2.62	-16.6
2.92	-13.1
3.22	-10.2
3.72	-6.8
4.22	-4.6
5.22	-2.5
6.22	-1.5
8.22	-0.7

[OH-] and C1CCOC1, O···C:

distance (Å)	interaction energy (kJ/mol)
2.60	-54.7
2.80	-68.8
3.00	-72.2
3.20	-70.0
3.40	-64.9
3.70	-55.4
4.00	-45.9
4.50	-33.1
5.00	-24.1
6.00	-13.8
7.00	-8.5
9.00	-3.9

O[C@@H]1CCO1 and c1cnc[nH]1, H···N:

distance (Å)	interaction energy (kJ/mol)
1.46	-20.3
1.66	-46.7
1.86	-52.5
2.06	-49.4
2.26	-43.0
2.56	-32.8
2.86	-24.3
3.36	-14.6
3.86	-9.0
4.86	-3.7
5.86	-1.7
7.86	-0.6